Bonds broken and formed, computed (gas phase, 298.15 K, bond dissociation enthalpies in kJ/mol, from a machine-learned potential, ±2 kJ/mol)

CN(C)C(Br)CCC(F)(F)F + chloromethane (CCl) → CC(Br)N(C)C + FC(F)(F)CCCl: ΔH 0 kJ/mol
  broken: C-C in CN(C)C(Br)CCC(F)(F)F 373, C-Cl in chloromethane (CCl) 350
  formed: C-C in CC(Br)N(C)C 373, C-Cl in FC(F)(F)CCCl 350

CN(C)CCC(Br)C(N)=O + hydrogen fluoride (F) → CN(C)CCF + NC(=O)CBr: ΔH 67 kJ/mol
  broken: C-C in CN(C)CCC(Br)C(N)=O 359, F-H in hydrogen fluoride (F) 570
  formed: C-F in CN(C)CCF 468, C-H in NC(=O)CBr 394